**Bond dissociation enthalpy by substituent, computed (gas phase, 298.15 K, ±2 kJ/mol)**

substituent,molecule,product,bond dissociation enthalpy (kJ/mol)
tert-butyl,CC(C)(C)c1nccc(N)n1,CC(C)(C)c1nc[c]c(N)n1 + [H],478.2
acetoxy,CC(=O)Oc1nccc(N)n1,CC(=O)Oc1nc[c]c(N)n1 + [H],482.9
vinyl,C=Cc1nccc(N)n1,C=Cc1nc[c]c(N)n1 + [H],478.8
methylsulfonyl,CS(=O)(=O)c1nccc(N)n1,CS(=O)(=O)c1nc[c]c(N)n1 + [H],479.6
fluoro,Nc1ccnc(F)n1,Nc1[c]cnc(F)n1 + [H],485.2
trifluoromethyl,Nc1ccnc(C(F)(F)F)n1,Nc1[c]cnc(C(F)(F)F)n1 + [H],480.1
phenyl,Nc1ccnc(-c2ccccc2)n1,Nc1[c]cnc(-c2ccccc2)n1 + [H],479.4
ethynyl,C#Cc1nccc(N)n1,C#Cc1nc[c]c(N)n1 + [H],478.9
H,Nc1ccncn1,Nc1[c]cncn1 + [H],476.5
ethyl,CCc1nccc(N)n1,CCc1nc[c]c(N)n1 + [H],478.3
carboxy,Nc1ccnc(C(=O)O)n1,Nc1[c]cnc(C(=O)O)n1 + [H],480.3
isopropyl,CC(C)c1nccc(N)n1,CC(C)c1nc[c]c(N)n1 + [H],478.0

substituent,molecule,product,bond dissociation enthalpy (kJ/mol)
H,CC(CO)OC(F)(F)F,CC(C[O])OC(F)(F)F + [H],444.3
vinyl,C=CCC(CO)OC(F)(F)F,C=CCC(C[O])OC(F)(F)F + [H],448.9
carbamoyl,NC(=O)CC(CO)OC(F)(F)F,NC(=O)CC(C[O])OC(F)(F)F + [H],442.9
bromo,OCC(CBr)OC(F)(F)F,[O]CC(CBr)OC(F)(F)F + [H],448.4
trifluoromethyl,OCC(CC(F)(F)F)OC(F)(F)F,[O]CC(CC(F)(F)F)OC(F)(F)F + [H],445.9
aminomethyl,NCCC(CO)OC(F)(F)F,NCCC(C[O])OC(F)(F)F + [H],455.1
4-cyanophenyl,N#Cc1ccc(CC(CO)OC(F)(F)F)cc1,N#Cc1ccc(CC(C[O])OC(F)(F)F)cc1 + [H],446.5

substituent,molecule,product,bond dissociation enthalpy (kJ/mol)
hydroxy,CN(C)CC(=O)OCO,[CH2]N(C)C + O=[C]OCO,352.3
cyano,CN(C)CC(=O)OCC#N,[CH2]N(C)C + N#CCO[C]=O,359.6
formyl,CN(C)CC(=O)OCC=O,[CH2]N(C)C + O=[C]OCC=O,358.7
dimethylphosphino,CN(C)CC(=O)OCP(C)C,[CH2]N(C)C + CP(C)CO[C]=O,349.1
vinyl,C=CCOC(=O)CN(C)C,C=CCO[C]=O + [CH2]N(C)C,349.7
methylthio,CSCOC(=O)CN(C)C,CSCO[C]=O + [CH2]N(C)C,349.7
ethyl,CCCOC(=O)CN(C)C,CCCO[C]=O + [CH2]N(C)C,348.5
carbamoyl,CN(C)CC(=O)OCC(N)=O,[CH2]N(C)C + NC(=O)CO[C]=O,358.6
phenyl,CN(C)CC(=O)OCc1ccccc1,[CH2]N(C)C + O=[C]OCc1ccccc1,349.4
aminomethyl,CN(C)CC(=O)OCCN,[CH2]N(C)C + NCCO[C]=O,348.9
H,COC(=O)CN(C)C,CO[C]=O + [CH2]N(C)C,350.5
acetamido,CC(=O)NCOC(=O)CN(C)C,CC(=O)NCO[C]=O + [CH2]N(C)C,349.9